# Electron affinities of radicals (calculated, isolated molecules, 298.15 K, from a machine-learned potential, ±2 kJ/mol)

| radical | anion | electron affinity (kJ/mol) |
| --- | --- | --- |
| O=C[CH]C(CCl)[N+](=O)[O-] | O=C[CH-]C(CCl)[N+](=O)[O-] | 282.9 |